**Molecules in contact, computed (gas phase, best geometry found, against the relaxed molecules far apart, from a machine-learned potential, ±0.1 kcal/mol)**

pair: energy gained on contact (kcal/mol)
- BCC(=O)OC with methane (C): 2.2
- methanol (CO) with acetamide (CC(N)=O): 10.6
- Brc1cnco1 with 2-pyridone (O=c1cccc[nH]1): 11.2